Geometry, calculated (gas phase, Å, at the energy minimum)

28
C10H14F2N2
H 2.881 0.223 1.588
C -0.444 0.989 -2.449
H 0.311 1.743 1.973
H 1.389 1.183 -1.374
H 2.726 -0.090 -0.138
H 0.992 1.715 -3.700
H -0.683 0.392 2.490
H 0.063 -2.082 1.585
H 1.387 -2.135 0.435
C 0.994 -1.601 1.301
H -3.170 -0.443 -1.486
H -0.562 1.587 -4.361
H 2.276 1.489 0.529
N -1.699 0.552 -2.505
C 0.386 0.788 -1.338
C 0.851 -0.106 0.982
C 2.265 0.415 0.710
C 0.323 0.676 2.193
C -2.147 -0.095 -1.431
H -1.667 -1.091 1.764
F -2.157 -2.467 0.428
N 0.002 1.706 -3.537
H 1.697 -1.727 2.125
C -0.072 0.105 -0.222
H 0.982 0.512 3.047
C -2.109 -1.144 0.777
F -3.406 -0.744 0.895
C -1.409 -0.349 -0.281
SMILES: CC(C)(C)c1cc(N)ncc1C(F)F

24
C6H11BO5S
H -0.254 -4.254 1.432
O 0.172 -3.572 0.907
B -0.695 -2.584 0.567
H -1.840 2.424 -0.712
H -0.581 -1.606 -1.343
C -0.972 3.076 -0.658
H 2.470 0.587 0.408
H -2.474 -1.846 0.728
O 1.619 2.919 -0.482
H 1.650 -0.834 -1.379
S 0.489 2.101 -0.806
H 0.046 1.435 1.399
O -1.983 0.116 0.216
C 1.563 0.019 0.606
H -0.949 3.766 -1.498
C 1.342 -1.139 -0.381
C -0.794 -0.104 0.108
C -0.170 -1.392 -0.351
H 1.910 -2.020 -0.095
H 1.622 -0.360 1.626
H -0.939 3.618 0.283
C 0.304 0.883 0.497
O 0.447 1.403 -2.060
O -1.983 -2.635 0.988
SMILES: CS(=O)(=O)[C@@H]1CC[C@@H](B(O)O)C1=O

16
C4H4FN5O2
N 0.296 -0.309 -0.896
C -0.198 0.201 1.366
H -0.368 0.426 -1.083
H -1.087 1.137 4.114
C -1.509 1.621 2.090
N 0.599 -0.609 -3.140
N -0.082 0.058 2.671
H 1.013 -1.041 -4.902
C 0.900 -0.961 -1.954
N -1.080 1.168 0.954
C 0.574 -0.632 0.403
N -0.946 0.994 3.130
H 1.603 -1.745 -1.703
O 1.354 -1.491 0.746
F -2.385 2.572 2.266
O 1.316 -1.389 -4.061
SMILES: O=C(N/C=N/O)c1n[nH]c(F)n1

19
C6H9NO2S
H 1.140 2.742 -2.130
S 0.827 0.358 -2.424
C 0.082 -0.652 1.537
H 0.099 1.269 -0.339
N 0.938 -1.999 -0.348
H 0.880 -0.878 2.230
C 0.467 -0.709 0.114
O 1.037 -2.899 0.476
O 1.218 -2.110 -1.541
C 0.426 0.322 -0.749
H -0.800 0.795 2.961
H -1.355 -1.675 2.881
H 0.704 2.278 -3.781
H -1.421 0.968 1.261
H -1.945 -1.465 1.168
C 0.491 2.108 -2.728
H -0.553 2.345 -2.538
C -0.953 0.334 1.998
C -1.283 -1.131 1.952
SMILES: CS/C=C(/C1CC1)[N+](=O)[O-]

20
C6H10N2O2
H -0.041 0.483 4.249
C 0.572 0.258 -1.210
H -0.662 2.864 3.013
H 1.171 0.191 -3.272
C -0.221 0.720 3.218
H 0.436 1.340 -1.222
O -0.184 -1.698 0.054
C -0.529 1.889 2.580
H 0.060 -2.119 -0.778
H 0.039 -1.208 2.298
H 0.461 -2.048 -3.459
N -0.662 1.680 1.224
C -0.436 0.397 1.055
H -1.448 -0.237 -0.688
N -0.165 -0.228 2.224
H -0.567 -0.039 -3.005
C -0.448 -0.336 -0.247
C 0.429 -0.271 -2.619
H 1.574 0.049 -0.831
O 0.621 -1.690 -2.585
SMILES: OCC[C@@H](O)c1ncc[nH]1

49
C16H29BrNOP
H 2.524 -1.308 -1.645
H -1.163 1.197 1.678
H -0.504 -0.607 -3.659
H 1.990 2.005 -0.155
H -2.498 -0.991 0.290
H 0.791 1.523 1.029
H 4.201 0.375 -0.813
H -3.097 3.979 -0.242
O 0.244 -0.622 2.105
H 3.349 1.628 -1.718
H -1.888 2.972 -1.046
H -2.942 2.882 2.700
C -0.729 -3.726 0.499
H 2.006 -0.603 3.056
H -0.668 -3.571 -0.570
H -4.171 1.600 2.776
H 0.734 -2.026 -0.519
H 3.005 -1.406 0.553
H 3.077 0.231 1.179
C 1.483 -0.093 -0.239
P -3.197 1.704 0.560
C 0.143 -0.856 -2.817
N -1.807 0.805 1.003
C -0.635 -2.730 1.378
H -1.098 0.214 -1.417
C 0.269 -1.057 -0.315
H -1.595 3.563 0.604
H -4.542 3.134 1.971
H -1.460 -1.495 -1.538
H 0.322 1.724 -0.655
C 2.392 -0.573 0.907
H 1.643 -2.120 2.237
C 2.250 -0.247 -1.581
C -3.760 2.398 2.161
H 1.944 -0.060 -3.699
C 1.115 1.375 0.003
H 4.087 0.282 -2.567
Br -2.894 -1.199 2.733
H -0.727 -2.940 2.436
C 1.602 -1.032 2.143
C -1.860 -0.586 1.066
C -0.641 -0.773 -1.513
C 1.360 0.057 -2.783
C -0.475 -1.256 1.054
H -0.893 -4.739 0.836
C 3.544 0.558 -1.663
C -2.355 3.195 -0.088
H 1.042 1.103 -2.749
H 0.478 -1.887 -2.968
SMILES: C=C[C@@]1([C@@H](Br)NP(C)C)OCC[C@@]2(C)[C@H](C)CCC[C@@H]21